Calculated reaction thermochemistry (gas phase, 298.15 K, ±3 kJ/mol)

reaction: ΔH (kJ/mol) | Gibbs energy of reaction (kJ/mol)
- COC(=O)CC(C)(C)C#N + O ⇌ CC(C)(C#N)CC(=O)O + CO: 21 | 16
- COC(=O)CC(C)(C)C#N + ClCl ⇌ CC(C)(C#N)CC(=O)OCCl + Cl: -116 | -113
- c1cnc2snnc2c1 + ClCl ⇌ Clc1ccnc2snnc12 + Cl: -112 | -111
- c1cnc2snnc2c1 + O[N+](=O)[O-] ⇌ O=[N+]([O-])c1ccc2nnsc2n1 + O: -109 | -103
- c1cc(C2CSCS2)ccn1 + OO ⇌ O=S1CSCC1c1ccncc1 + O: -219 | -213
- c1cc(C2CSCS2)ccn1 + ClCl ⇌ Clc1cnccc1C1CSCS1 + Cl: -116 | -116
- CC(=O)n1c(Br)nnc1C(c1ccnc(C)c1)N(C)C + [H][H] ⇌ Cc1cc(C(c2nnc(Br)n2C(C)O)N(C)C)ccn1: -74 | -33
- CC(=O)n1c(Br)nnc1C(c1ccnc(C)c1)N(C)C + O ⇌ Cc1cc(C(c2nnc(Br)n2C(C)(O)O)N(C)C)ccn1: -24 | 30